## Geometry and vibrations (computed, gas phase, Å, at the energy minimum)

### N#CC[C@H]1C(=O)OC[C@H]1C(F)F, C7H7F2NO2

19
N#CC[C@H]1C(=O)OC[C@H]1C(F)F C7H7F2NO2
C 0.17 -0.28 1.98
H 1.68 0.41 0.57
H 1.26 -1.31 -1.17
C 0.56 1.08 -2.31
H -0.17 1.84 0.20
C 0.71 -0.08 0.56
H 0.39 -1.27 2.38
F -0.28 -2.09 -0.19
C -0.64 0.71 -1.56
H -1.46 1.37 -1.81
F 1.78 -2.17 0.54
C -0.38 0.80 -0.06
C -1.62 0.42 0.73
H -0.94 -0.30 -1.84
N 1.54 1.35 -2.86
O -2.76 0.60 0.41
H 0.54 0.48 2.66
C 0.89 -1.40 -0.15
O -1.26 -0.15 1.90

Vibrational wavenumbers, cm⁻¹: 58, 69, 87, 120, 164, 178, 235, 251, 314, 374, 428, 443, 522, 594, 614, 646, 726, 795, 827, 889, 931, 963, 985, 1040, 1061, 1104, 1120, 1143, 1183, 1199, 1239, 1249, 1259, 1299, 1336, 1374, 1396, 1409, 1422, 1440, 1487, 1532, 1853, 2298, 3053, 3081, 3082, 3104, 3111, 3130, 3154
Zero-point energy: 3.804 eV
Entropy at 298.15 K (vibrations below 60 cm^-1 counted as 60): 434.0 J/(mol K)
Rotational constants (GHz): 1.077, 0.929, 0.615

### N#CC[C@H]1C(=O)OC[C@@H]1C(F)F, C7H7F2NO2

19
N#CC[C@H]1C(=O)OC[C@@H]1C(F)F C7H7F2NO2
H -0.48 -1.16 -0.85
C -0.51 -1.37 1.30
C 1.52 -1.08 -0.17
C 0.06 -0.76 0.01
H 0.54 1.20 0.75
C -1.49 0.69 1.09
F 2.24 -0.56 0.86
N 1.53 1.52 -2.65
H 1.95 -0.72 -1.10
C -0.26 0.72 0.19
C 0.60 1.55 -1.97
O -2.28 1.58 1.25
H 0.23 -1.39 2.09
C -0.56 1.51 -1.08
H -0.85 2.53 -0.81
F 1.68 -2.43 -0.13
H -1.40 1.07 -1.62
O -1.59 -0.51 1.69
H -0.91 -2.37 1.16

Vibrational wavenumbers, cm⁻¹: 45, 73, 81, 111, 159, 175, 228, 242, 317, 366, 390, 452, 540, 577, 602, 652, 715, 728, 848, 902, 951, 962, 984, 1065, 1078, 1110, 1129, 1159, 1171, 1196, 1223, 1264, 1272, 1305, 1344, 1376, 1388, 1404, 1431, 1439, 1478, 1533, 1851, 2298, 3057, 3068, 3074, 3091, 3125, 3130, 3164
Zero-point energy: 3.802 eV
Entropy at 298.15 K (vibrations below 60 cm^-1 counted as 60): 437.0 J/(mol K)
Rotational constants (GHz): 1.056, 0.888, 0.542

### N#CC[C@H]1C(=O)OC[C@H]1C(N)=O, C7H8N2O3

20
N#CC[C@H]1C(=O)OC[C@H]1C(N)=O C7H8N2O3
O 0.26 -0.26 2.24
H -0.58 -1.90 0.01
C 0.60 -1.69 -1.71
N 2.06 -0.73 0.95
C -0.61 -1.37 -0.95
C -1.99 0.49 0.01
O -3.04 -0.07 -0.07
C -0.41 1.99 0.71
H 2.36 -1.43 1.60
H 1.20 1.16 -0.51
C 0.89 -0.10 1.21
H -0.34 2.88 0.08
C 0.38 0.82 0.11
O -1.78 1.58 0.76
H -0.10 2.22 1.72
H -1.49 -1.72 -1.49
H -0.77 0.63 -1.70
C -0.71 0.13 -0.73
N 1.60 -1.87 -2.27
H 2.46 -0.73 0.03

Vibrational wavenumbers, cm⁻¹: 46, 62, 91, 119, 156, 176, 237, 274, 363, 370, 391, 396, 461, 541, 584, 603, 626, 709, 756, 776, 818, 863, 928, 957, 987, 1030, 1076, 1091, 1119, 1151, 1197, 1220, 1245, 1263, 1294, 1302, 1331, 1386, 1417, 1442, 1479, 1514, 1640, 1768, 1851, 2295, 3049, 3074, 3074, 3101, 3127, 3158, 3587, 3720
Zero-point energy: 4.171 eV
Entropy at 298.15 K (vibrations below 60 cm^-1 counted as 60): 437.8 J/(mol K)
Rotational constants (GHz): 1.306, 0.878, 0.642

### N#CC[C@H]1C(=O)OC[C@@H]1C(N)=O, C7H8N2O3

20
N#CC[C@H]1C(=O)OC[C@@H]1C(N)=O C7H8N2O3
H 0.22 0.82 2.68
H 0.06 -0.87 -2.28
H 0.75 -1.57 -0.16
H -3.44 -0.37 -0.16
C 0.80 -0.48 -0.29
C 0.49 0.04 1.97
N -0.26 2.23 -2.16
N -2.55 0.08 -0.06
H -0.35 1.21 0.38
C 0.72 -0.17 -1.78
C -1.56 -0.57 0.60
O 1.89 0.22 1.66
O -1.70 -1.67 1.10
C 2.11 -0.04 0.35
C -0.23 0.15 0.64
H -2.39 0.97 -0.49
C 0.21 1.18 -2.03
O 3.17 0.05 -0.17
H 0.35 -0.94 2.41
H 1.72 -0.27 -2.22

Vibrational wavenumbers, cm⁻¹: 20, 39, 82, 119, 141, 187, 252, 265, 307, 350, 354, 372, 500, 530, 611, 623, 632, 678, 728, 761, 812, 862, 935, 974, 1010, 1057, 1064, 1094, 1122, 1162, 1185, 1214, 1253, 1263, 1310, 1335, 1352, 1379, 1400, 1456, 1473, 1533, 1636, 1769, 1852, 2295, 3045, 3071, 3073, 3088, 3122, 3159, 3593, 3732
Zero-point energy: 4.168 eV
Entropy at 298.15 K (vibrations below 60 cm^-1 counted as 60): 441.7 J/(mol K)
Rotational constants (GHz): 1.153, 0.910, 0.607

### N#CC[C@H]1C(=O)OC[C@H]1[C@H]1CO1, C8H9NO3

21
N#CC[C@H]1C(=O)OC[C@H]1[C@H]1CO1 C8H9NO3
N -1.41 -2.42 1.91
H 1.14 -2.61 0.04
H 1.53 -0.55 1.32
C 0.08 0.74 0.40
C 0.36 -1.84 0.07
H -2.62 0.11 0.72
H 0.65 2.69 -0.43
C -2.38 0.36 -0.31
C 2.02 -0.11 -0.68
C 1.09 1.84 0.08
O -1.98 1.71 -0.53
C -1.00 0.69 -0.65
H -3.03 -0.06 -1.07
O 2.04 1.23 -0.82
H 1.62 2.17 0.97
H -0.39 0.89 1.37
H -0.66 0.52 -1.67
C 0.99 -0.49 0.37
H -0.13 -1.84 -0.90
C -0.63 -2.20 1.09
O 2.71 -0.85 -1.32

Vibrational wavenumbers, cm⁻¹: 56, 72, 89, 118, 158, 183, 236, 260, 331, 363, 384, 473, 489, 593, 618, 727, 734, 822, 849, 876, 921, 936, 956, 975, 1023, 1033, 1078, 1109, 1123, 1168, 1177, 1183, 1194, 1236, 1243, 1264, 1291, 1296, 1324, 1343, 1386, 1408, 1473, 1477, 1529, 1538, 1847, 2300, 3047, 3070, 3079, 3097, 3110, 3121, 3127, 3148, 3219
Zero-point energy: 4.481 eV
Entropy at 298.15 K (vibrations below 60 cm^-1 counted as 60): 433.9 J/(mol K)
Rotational constants (GHz): 1.152, 0.903, 0.584

### N#CC[C@H]1C(=O)OC[C@H]1[C@@H]1CO1, C8H9NO3

21
N#CC[C@H]1C(=O)OC[C@H]1[C@@H]1CO1 C8H9NO3
H -1.40 0.95 -0.94
C 1.60 1.72 -1.55
H 0.36 0.68 2.99
H -0.46 -0.81 2.30
C -0.30 0.25 2.24
C -0.86 0.25 -0.31
H 0.09 -0.48 -2.10
H 2.45 -0.20 -1.48
H -2.28 -0.97 0.83
O 1.42 -2.44 -0.43
C 0.35 -0.35 -1.05
O -0.73 -2.09 0.08
H 2.01 0.48 0.08
O -1.47 1.03 1.97
H -2.32 -1.24 -0.92
C 1.69 0.38 -0.96
C 0.46 -1.74 -0.45
H 0.08 1.88 0.82
N 1.48 2.77 -2.01
C -0.47 0.95 0.97
C -1.68 -1.02 -0.07

Vibrational wavenumbers, cm⁻¹: 55, 72, 87, 122, 175, 199, 239, 281, 337, 372, 418, 464, 521, 589, 619, 721, 765, 785, 849, 880, 912, 920, 958, 989, 1005, 1044, 1094, 1104, 1124, 1152, 1175, 1189, 1192, 1234, 1243, 1256, 1293, 1317, 1334, 1381, 1397, 1406, 1449, 1480, 1535, 1541, 1846, 2299, 3047, 3077, 3077, 3091, 3118, 3125, 3134, 3154, 3215
Zero-point energy: 4.492 eV
Entropy at 298.15 K (vibrations below 60 cm^-1 counted as 60): 430.5 J/(mol K)
Rotational constants (GHz): 1.141, 0.897, 0.616